Reaction enthalpies from bond strengths, calculated (isolated molecules, 298.15 K, bond dissociation enthalpies in kcal/mol, machine-learned potential, ±0.5 kcal/mol)

CC(=O)C(O)C1CCC1 + ClCl → Cl + CC(=O)C(O)(Cl)C1CCC1
Broken: H-C in CC(=O)C(O)C1CCC1 78.7, Cl-Cl in ClCl 57.8
Formed: H-Cl in Cl 103.0, C-Cl in CC(=O)C(O)(Cl)C1CCC1 67.6
ΔH = 136.5 - 170.6 = -34.1 kcal/mol